## Enthalpies of homolysis, computed (isolated molecules, 298.15 K, ±2 kJ/mol)

### CC(=O)N[SiH2]OCOC(F)(F)F

| bond | radicals formed | enthalpy of homolysis (kJ/mol) |
| --- | --- | --- |
| C-C | [CH3] (methyl radical) + O=[C]N[SiH2]OCOC(F)(F)F | 377.1 |
| C-N | C[C]=O (acetyl radical) + [NH][SiH2]OCOC(F)(F)F | 447.1 |
| N-Si | CC([NH])=O + FC(F)(F)OCO[SiH2] | 496.9 |
| O-Si | CC(=O)N[SiH2] + [O]COC(F)(F)F | 498.9 |
| C-O | CC(=O)N[SiH2][O] + [CH2]OC(F)(F)F | 429.1 |
| C-O | [CH2]O[SiH2]NC(C)=O + [O]C(F)(F)F | 421.4 |
| C-O | CC(=O)N[SiH2]OC[O] + F[C](F)F | 421.6 |
| C-F | CC(=O)N[SiH2]OCO[C](F)F + [F] (fluorine atom) | 535.6 |
| C-H | [CH2]C(=O)N[SiH2]OCOC(F)(F)F + [H] (hydrogen atom) | 420.9 |
| N-H | CC(=O)[N][SiH2]OCOC(F)(F)F + [H] (hydrogen atom) | 473.4 |
| Si-H | CC(=O)N[SiH]OCOC(F)(F)F + [H] (hydrogen atom) | 399.8 |
| C-H | CC(=O)N[SiH2]O[CH]OC(F)(F)F + [H] (hydrogen atom) | 415.4 |

### CC(=O)c1cnccc1C

| bond | radicals formed | enthalpy of homolysis (kJ/mol) |
| --- | --- | --- |
| C-C | [CH3] (methyl radical) + Cc1ccncc1[C]=O | 349.7 |
| C-C | C[C]=O (acetyl radical) + Cc1[c]cncc1 | 402.7 |
| C-C | CC(=O)c1[c]ccnc1 + [CH3] (methyl radical) | 425.5 |
| C-H | [CH2]C(=O)c1cnccc1C + [H] (hydrogen atom) | 402.6 |
| C-H | CC(=O)c1[c]nccc1C + [H] (hydrogen atom) | 441.5 |
| C-H | CC(=O)c1cn[c]cc1C + [H] (hydrogen atom) | 450.3 |
| C-H | CC(=O)c1cnc[c]c1C + [H] (hydrogen atom) | 473.5 |
| C-H | [CH2]c1ccncc1C(C)=O + [H] (hydrogen atom) | 380.9 |

### O=CCNC(=O)CF

| bond | radicals formed | enthalpy of homolysis (kJ/mol) |
| --- | --- | --- |
| C-C | [CH]=O (formyl radical) + [CH2]NC(=O)CF | 323.2 |
| C-N | [CH2]C=O + [NH]C(=O)CF | 390.5 |
| C-N | [NH]CC=O + O=[C]CF | 421.0 |
| C-C | O=[C]NCC=O + [CH2]F | 374.5 |
| C-F | [CH2]C(=O)NCC=O + [F] (fluorine atom) | 451.4 |
| C-H | O=[C]CNC(=O)CF + [H] (hydrogen atom) | 381.3 |
| C-H | O=C[CH]NC(=O)CF + [H] (hydrogen atom) | 338.9 |
| N-H | O=CC[N]C(=O)CF + [H] (hydrogen atom) | 478.2 |
| C-H | O=CCNC(=O)[CH]F + [H] (hydrogen atom) | 398.5 |